# Electron affinities of radicals, calculated (gas phase, 298.15 K, ±0.02 eV)

radical: anion; electron affinity (eV)
NCCNC(=O)[C](N)F: NCCNC(=O)[C-](N)F; 1.142
[NH]C(CC1CC1)c1ccco1: [NH-]C(CC1CC1)c1ccco1; 1.192
O=[N+]([O-])C1CC[N]CC1: O=[N+]([O-])C1CC[N-]CC1; 1.401
CC1OC[N]CC1O: CC1OC[N-]CC1O; 1.678
CC(=O)[C]1CC(=O)N(Cc2ccccc2)C1: CC(=O)[C-]1CC(=O)N(Cc2ccccc2)C1; 1.988
CC(=O)C1[CH]C(=O)N(Cc2ccccc2)C1: CC(=O)C1[CH-]C(=O)N(Cc2ccccc2)C1; 2.058
CC1OCNCC1[O]: CC1OCNCC1[O-]; 2.167
[CH2]C(=O)C1CC(=O)N(Cc2ccccc2)C1: [CH2-]C(=O)C1CC(=O)N(Cc2ccccc2)C1; 2.365
CN(C)c1cccc(NC(=O)[CH]C(N)=O)c1: CN(C)c1cccc(NC(=O)[CH-]C(N)=O)c1; 2.793
CN(C)c1cccc([N]C(=O)CC(N)=O)c1: CN(C)c1cccc([N-]C(=O)CC(N)=O)c1; 3.072
NCC[N]C(=O)C(N)F: NCC[N-]C(=O)C(N)F; 3.106
CN(C)c1cccc(NC(=O)CC([NH])=O)c1: CN(C)c1cccc(NC(=O)CC([NH-])=O)c1; 3.687
[O]B(O)C(Cl)CCOC(F)(F)F: [O-]B(O)C(Cl)CCOC(F)(F)F; 3.815